## Reaction enthalpies from bond strengths, calculated (gas phase, 298.15 K, bond dissociation enthalpies in kJ/mol, from a machine-learned potential, ±2 kJ/mol)

CC(=O)CCOC(=O)OCC1CC1 + chloromethane (CCl) → CCOC(=O)OCCC(C)=O + chlorocyclopropane (ClC1CC1)
Broken: C-C in CC(=O)CCOC(=O)OCC1CC1 416, C-Cl in chloromethane (CCl) 350
Formed: C-C in CCOC(=O)OCCC(C)=O 380, C-Cl in chlorocyclopropane (ClC1CC1) 384
ΔH = 766 - 764 = 2 kJ/mol

CSC1CC(CO)CO1 + ammonia (N) → CSC1CC(CN)CO1 + water (O)
Broken: C-O in CSC1CC(CO)CO1 401, N-H in ammonia (N) 449
Formed: C-N in CSC1CC(CN)CO1 362, O-H in water (O) 496
ΔH = 850 - 858 = -8 kJ/mol